Deprotonation enthalpies (computed, isolated molecules, 298.15 K, ±2 kJ/mol)

**CCc1cccc(C(=O)CC(C)=O)c1**

ion formed: atom, deprotonation enthalpy (kJ/mol)
CCc1cccc(C(=O)[CH-]C(C)=O)c1: C, 1415
[CH2-]C(=O)CC(=O)c1cccc(CC)c1: C, 1489

**C#Cc1ccc(CN)o1**

[C-]#Cc1ccc(CN)o1: C, 1535
C#Cc1ccc(C[NH-])o1: N, 1627

**CC(=O)C=Cc1ccncc1**

[CH2-]C(=O)C=Cc1ccncc1: C, 1483

**O=C(NCC1CC1)OCO**

O=C([N-]CC1CC1)OCO: N, 1472

**O=C(CC(F)(F)F)c1cccc(F)c1**

O=C([CH-]C(F)(F)F)c1cccc(F)c1: C, 1426

**C#Cc1nnc(C=C)s1**

[C-]#Cc1nnc(C=C)s1: C, 1492